**Calculated electron affinities of radicals (isolated molecules, 298.15 K, ±2 kJ/mol)**

radical: anion, electron affinity (kJ/mol)
[NH]C(=O)CC=C[N+](=O)[O-]: [NH-]C(=O)CC=C[N+](=O)[O-], 336
NC(=O)[CH]C=C[N+](=O)[O-]: NC(=O)[CH-]C=C[N+](=O)[O-], 279
O=C([N]CS)c1cccc(O)c1: O=C([N-]CS)c1cccc(O)c1, 319
O=C(NC[S])c1cccc(O)c1: O=C(NC[S-])c1cccc(O)c1, 261
[O]c1cccc(C(=O)NCS)c1: O=C(NCS)c1cccc([O-])c1, 263
CC(Br)CC[NH]: CC(Br)CC[NH-], 103
[NH]C(=O)c1ccc(N)nn1: [NH-]C(=O)c1ccc(N)nn1, 290
[NH]c1ccc(C(N)=O)nn1: [NH-]c1ccc(C(N)=O)nn1, 273
[O-][N+]#C[CH]F: [O-][N+]#C[CH-]F, 176
O=C[C]1CC(Br)CCC1=O: O=C[C-]1CC(Br)CCC1=O, 288
O=CC1CC(Br)C[CH]C1=O: O=CC1CC(Br)C[CH-]C1=O, 231
O=C[C]1CN1CO: O=C[C-]1CN1CO, 193
[O]CN1CC1C=O: O=CC1CN1C[O-], 257
O=CC1=C[N]C(Br)=N1: O=Cc1c[n-]c(Br)n1, 352
COC(=O)c1cc2cccc([NH])c2[nH]1: COC(=O)c1cc2cccc([NH-])c2[nH]1, 179
COC(=O)C1=Cc2cccc(N)c2[N]1: COC(=O)c1cc2cccc(N)c2[n-]1, 257